Computed bonds broken and formed (gas phase, 298.15 K, bond dissociation enthalpies in kJ/mol, machine-learned potential, ±2 kJ/mol):

CC(=O)OC1CCN(CN)C1 + CCl -> CCN1CCC(OC(C)=O)C1 + NCl; broken C-N in CC(=O)OC1CCN(CN)C1 336, C-Cl in CCl 350; formed C-C in CCN1CCC(OC(C)=O)C1 342, N-Cl in NCl 256; ΔH 686 - 598 = 88 kJ/mol

CC(=O)OC1CCN(Cl)C1 + O -> CC(=O)OO + ClN1CCCC1; broken O-C in CC(=O)OC1CCN(Cl)C1 368, O-H in O 496; formed O-O in CC(=O)OO 192, C-H in ClN1CCCC1 410; ΔH 864 - 602 = 262 kJ/mol